**Conformers of CC(=O)NC[C@@H](O)[Si](C)(C)C (calculated, isolated molecules, atoms numbered as in the SMILES, hydrogens last, ±0.4 kJ/mol)**

conformer: shape | energy above the lowest (kJ/mol)
1: C1-C2-N4-C5 -175°; C2-N4-C5-C6 -67°; N4-C5-C6-O7 84°; C5-C6-O7-H19 -42°; C5-C6-Si8-C9 -178°; hydrogen bond O7-H···O3 1.82 Å | 0.00
2: C1-C2-N4-C5 174°; C2-N4-C5-C6 68°; N4-C5-C6-O7 -84°; C5-C6-O7-H19 40°; C5-C6-Si8-C9 48°; hydrogen bond O7-H···O3 1.84 Å | 0.11
3: C1-C2-N4-C5 177°; C2-N4-C5-C6 82°; N4-C5-C6-O7 58°; C5-C6-O7-H19 -66°; C5-C6-Si8-C9 54° | 6.28
4: C1-C2-N4-C5 -178°; C2-N4-C5-C6 -103°; N4-C5-C6-O7 -59°; C5-C6-O7-H19 86°; C5-C6-Si8-C9 -72° | 6.51
5: C1-C2-N4-C5 -173°; C2-N4-C5-C6 97°; N4-C5-C6-O7 62°; C5-C6-O7-H19 -175°; C5-C6-Si8-C9 70° | 7.10